**Molecules in contact, calculated (gas phase, best geometry found, against the relaxed molecules far apart, from a machine-learned potential, ±0.1 kcal/mol)**

pair: interaction energy (kcal/mol)
O=C(O)NCO with thiophene, c1ccsc1: -5.3